Computed isomers (isolated molecules, 298.15 K)

C10H15NO (±0.9 kJ/mol)

isomer	enthalpy above the lowest of these (kJ/mol)
CN(C)[C@H]1CC[C@@H]1c1ccco1	0
CN(C)[C@H]1CC[C@H]1c1ccco1	10

C9H17NO2 (±0.9 kJ/mol)

isomer	enthalpy above the lowest of these (kJ/mol)
CN1CC[C@H]2OC[C@H](CO)[C@H]2C1	0
CN1CC[C@H]2OC[C@@H](CO)[C@@H]2C1	6
CN1CC[C@H]2OC[C@H](CO)[C@@H]2C1	11
CN1CC[C@H]2OC[C@@H](CO)[C@H]2C1	12

C5H6FN3O2S (±2 kJ/mol)

isomer	enthalpy above the lowest of these (kJ/mol)
C[C@](O)(C=O)Sc1n[nH]c(F)n1	0
NCSc1[nH]cc(F)c1[N+](=O)[O-]	252

C5H7FO (±0.7 kJ/mol)

isomer	enthalpy above the lowest of these (kJ/mol)
C/C(F)=C/[C@H]1CO1	0
C/C(F)=C\[C@H]1CO1	8

C13H17NO (±1 kJ/mol)

isomer	enthalpy above the lowest of these (kJ/mol)
N[C@H]1CCC(=O)[C@H](Cc2ccccc2)C1	0
N[C@H]1CCC(=O)[C@@H](Cc2ccccc2)C1	1

C12H13FO (±3 kJ/mol)

isomer	enthalpy above the lowest of these (kJ/mol)
C=C(C)CC(=O)Cc1ccc(F)cc1	0
C=CC[C@H](CC=O)c1ccc(F)cc1	38
C=CCC/C(O)=C/c1ccc(F)cc1	46
C=CCOC/C=C/c1ccc(F)cc1	118
COc1ccc([C@H]2C=C(CF)C2)cc1	144
CC#C[C@H](F)Cc1ccc(OC)cc1	150